## Geometry and vibrations of CC(=O)N/C=C/OCS, C5H9NO2S (calculated, isolated molecules, Å, at the energy minimum)

18
CC(=O)N/C=C/OCS C5H9NO2S
H -0.935 -1.592 0.760
H -2.460 0.078 3.065
H 0.121 2.205 -1.651
H -1.002 -0.408 3.917
O 1.051 -0.622 -2.550
C 0.336 -0.946 -1.440
N -0.512 -0.682 0.785
C -0.700 0.107 1.884
C -1.541 -0.498 2.978
H -0.165 -1.895 -1.571
O -0.225 1.224 1.968
H 2.238 0.805 -1.642
C 1.681 0.637 -2.563
H -1.790 -1.542 2.802
C 0.238 -0.238 -0.312
H 0.709 0.715 -0.137
H 2.369 0.609 -3.401
S 0.587 2.040 -2.893

Vibrational wavenumbers, cm⁻¹: 35, 40, 58, 101, 146, 187, 224, 279, 334, 356, 403, 450, 464, 591, 624, 670, 724, 804, 816, 942, 948, 994, 1011, 1058, 1077, 1195, 1217, 1272, 1291, 1310, 1354, 1363, 1408, 1478, 1485, 1496, 1539, 1738, 1750, 2718, 3058, 3069, 3141, 3151, 3154, 3198, 3244, 3657
Zero-point energy: 369 kJ/mol
Entropy at 298.15 K (vibrations below 60 cm^-1 counted as 60): 435.5 J/(mol K)
Rotational constants (GHz): 2.788, 0.591, 0.513